Relaxed molecules: computed positions (Å); atoms in the order of the SMILES, hydrogens last

{"atoms": ["C", "O", "C", "C", "C", "C", "C", "C", "O", "C", "C", "C", "C", "C", "O", "C", "C", "H", "H", "H", "H", "H", "H", "H", "H", "H", "H", "H", "H", "H", "H"],
 "positions": [[-4.61, -1.2, 3.02], [-3.6, -1.85, 2.28], [-2.59, -1.08, 1.8], [-1.6, -1.75, 1.07], [-0.54, -1.05, 0.54], [-0.42, 0.33, 0.72], [0.73, 1.09, 0.1], [0.55, 1.24, -1.38], [-0.66, 1.76, -1.76], [1.42, 0.96, -2.37], [2.77, 0.47, -2.28], [3.65, 0.18, -3.29], [4.85, -0.29, -2.66], [4.61, -0.26, -1.33], [3.35, 0.2, -1.08], [-1.41, 0.99, 1.44], [-2.49, 0.3, 1.99], [-4.19, -0.72, 3.92], [-5.31, -1.97, 3.31], [-5.12, -0.45, 2.42], [-1.7, -2.82, 0.94], [0.22, -1.58, -0.03], [0.79, 2.08, 0.54], [1.68, 0.58, 0.3], [-1.29, 1.62, -1.04], [1.08, 1.15, -3.37], [3.46, 0.3, -4.34], [5.75, -0.61, -3.14], [5.19, -0.52, -0.47], [-1.33, 2.05, 1.61], [-3.24, 0.84, 2.55]]}

SMILES: COc1ccc(C/C(O)=C\c2ccco2)cc1

{"atoms": ["C", "C", "C", "O", "C", "C", "C", "F", "F", "F", "C", "C", "C", "C", "S", "H", "H", "H", "H", "H", "H", "H", "H", "H"],
 "positions": [[-2.83, 0.11, 0.48], [-1.64, -0.48, 0.3], [-1.26, -0.98, -1.07], [-0.07, -0.37, -1.56], [-0.18, 0.94, -1.85], [0.86, 1.75, -2.05], [2.29, 1.39, -1.93], [3.02, 2.02, -2.86], [2.53, 0.08, -2.06], [2.8, 1.75, -0.74], [-0.67, -0.71, 1.37], [0.62, -1.15, 1.26], [1.29, -1.25, 2.51], [0.49, -0.88, 3.55], [-1.07, -0.41, 3.03], [-3.14, 0.48, 1.45], [-3.51, 0.24, -0.34], [-1.04, -2.04, -1.05], [-2.08, -0.8, -1.77], [-1.19, 1.32, -1.92], [0.66, 2.78, -2.3], [1.09, -1.37, 0.31], [2.31, -1.57, 2.63], [0.73, -0.86, 4.6]]}

SMILES: C=C(CO/C=C\C(F)(F)F)c1cccs1

{"atoms": ["O", "B", "O", "C", "F", "C", "C", "C", "C", "C", "C", "H", "H", "H", "H", "H", "H", "H", "H"],
 "positions": [[-0.24, 2.41, -1.34], [0.36, 1.37, -1.96], [1.29, 1.64, -2.9], [-0.02, -0.15, -1.62], [0.93, -0.99, -2.23], [-0.11, -0.42, -0.15], [1.03, -0.76, 0.58], [0.95, -0.93, 1.96], [-0.26, -0.76, 2.62], [-1.4, -0.42, 1.89], [-1.32, -0.26, 0.51], [-0.8, 2.15, -0.62], [1.66, 0.83, -3.26], [-0.99, -0.39, -2.08], [1.97, -0.89, 0.07], [1.83, -1.2, 2.52], [-0.32, -0.89, 3.69], [-2.35, -0.3, 2.4], [-2.22, -0.03, -0.05]]}

SMILES: OB(O)[C@@H](F)c1ccccc1

{"atoms": ["C", "O", "C", "N", "C", "O", "C", "C", "O", "O", "C", "H", "H", "H", "H", "H", "H", "H", "H", "H", "H", "H"],
 "positions": [[-2.94, 1.17, -1.73], [-1.98, 0.59, -2.59], [-0.66, 0.93, -2.24], [-0.22, 0.34, -1.01], [-0.18, 1.03, 0.15], [-0.49, 2.2, 0.26], [0.24, 0.26, 1.4], [1.15, -0.93, 1.22], [1.1, -1.73, 0.31], [2.0, -1.04, 2.24], [2.86, -2.19, 2.18], [-2.83, 2.26, -1.71], [-2.84, 0.8, -0.7], [-3.91, 0.9, -2.11], [-0.04, 0.56, -3.05], [-0.55, 2.01, -2.14], [0.07, -0.63, -0.98], [-0.67, -0.11, 1.86], [0.69, 0.97, 2.09], [2.26, -3.1, 2.17], [3.47, -2.14, 3.07], [3.47, -2.16, 1.29]]}

SMILES: COCNC(=O)CC(=O)OC